Electron affinities of radicals (calculated, gas phase, 298.15 K, ±0.5 kcal/mol):

radical           anion              electron affinity (kcal/mol)
C=CCSC=CC([O])=O  C=CCSC=CC(=O)[O-]  80.7
CCc1nc(C[NH])cs1  CCc1nc(C[NH-])cs1  23.9
[C]#CCCC(OC)OC    [C-]#CCCC(OC)OC    69.1